Reaction thermochemistry, computed (isolated molecules, 298.15 K, ±3 kJ/mol)

reaction: type, reaction enthalpy (kJ/mol), ΔG (kJ/mol)
CCC1COC(C=O)C1 + O → CCC1COC(C(O)O)C1: hydration of the carbonyl group, -41.7, 8.7
CCC1COC(C=O)C1 + CN → CCC1COC(C=NC)C1 + O: imine formation with methylamine, -20.2, -13.2
C=C(C)C(=O)CC(=O)S(C)=O + [H][H] → CC(C)C(=O)CC(=O)S(C)=O: hydrogenation of the C=C bond, -116.9, -81.0
C=C(C)C(=O)CC(=O)S(C)=O + Br → CS(=O)C(=O)CC(=O)C(C)(C)Br: addition of hydrogen bromide to the C=C bond, -71.3, -23.6
C=CCNC(=O)OCC(F)(F)F + [H][H] → CCCNC(=O)OCC(F)(F)F: hydrogenation of the C=C bond, -131.1, -93.7
C=CCNC(=O)OCC(F)(F)F + C → C=C + CCNC(=O)OCC(F)(F)F: exchange of groups with methane, 16.8, 12.5